**Computed conformers (gas phase, atoms numbered as in the SMILES, hydrogens last, ±0.1 kcal/mol)**

**CC(=O)O[C@H](CC#N)CCCl**

conformer,shape,relative energy (kcal/mol)
1,C1-C2-O4-C5 -179°; C2-O4-C5-C6 -77°; O4-C5-C6-C7 -60°; O4-C5-C9-C10 -59°; C5-C9-C10-Cl11 -62°,0.00
2,C1-C2-O4-C5 -180°; C2-O4-C5-C6 -77°; O4-C5-C6-C7 -66°; O4-C5-C9-C10 174°; C5-C9-C10-Cl11 57°,0.60
3,C1-C2-O4-C5 -177°; C2-O4-C5-C6 -80°; O4-C5-C6-C7 -179°; O4-C5-C9-C10 -58°; C5-C9-C10-Cl11 -62°,0.88
4,C1-C2-O4-C5 -180°; C2-O4-C5-C6 -154°; O4-C5-C6-C7 -69°; O4-C5-C9-C10 170°; C5-C9-C10-Cl11 56°,1.47
5,C1-C2-O4-C5 -179°; C2-O4-C5-C6 -80°; O4-C5-C6-C7 177°; O4-C5-C9-C10 -64°; C5-C9-C10-Cl11 -180°,1.72

**OCC[C@H]1N[C@@H]1C1CC1**

conformer,shape,relative energy (kcal/mol)
1,H10-O1-C2-C3 -53°; O1-C2-C3-C4 67°; C2-C3-C4-N5 -31°; N5-C6-C7-C8 168°; hydrogen bond O1-H···N5 1.98 Å,0.00
2,H10-O1-C2-C3 37°; O1-C2-C3-C4 -70°; C2-C3-C4-N5 62°; N5-C6-C7-C8 -60°; hydrogen bond O1-H···N5 2.01 Å,0.39
3,H10-O1-C2-C3 -55°; O1-C2-C3-C4 68°; C2-C3-C4-N5 -30°; N5-C6-C7-C8 50°; hydrogen bond O1-H···N5 2.00 Å,0.43
4,H10-O1-C2-C3 38°; O1-C2-C3-C4 -70°; C2-C3-C4-N5 61°; N5-C6-C7-C8 -22°; hydrogen bond O1-H···N5 2.03 Å,0.94
5,H10-O1-C2-C3 38°; O1-C2-C3-C4 -70°; C2-C3-C4-N5 62°; N5-C6-C7-C8 110°; hydrogen bond O1-H···N5 2.02 Å,2.33

**NNc1cc([N+](=O)[O-])nc(C(=O)Nc2ccccc2)n1**

conformer,shape,relative energy (kcal/mol)
1,H21-N1-N2-C3 -45°; N1-N2-C3-C4 175°; C4-C5-N6-O7 -2°; N9-C10-C11-O12 -179°; C10-C11-N13-C14 -180°; hydrogen bond N13-H···N9 2.10 Å,0.00
2,H21-N1-N2-C3 -118°; N1-N2-C3-C4 -3°; C4-C5-N6-O7 -1°; N9-C10-C11-O12 -180°; C10-C11-N13-C14 180°; hydrogen bond N13-H···N9 2.08 Å,0.23
3,H21-N1-N2-C3 -60°; N1-N2-C3-C4 -1°; C4-C5-N6-O7 -179°; N9-C10-C11-O12 -179°; C10-C11-N13-C14 -180°; hydrogen bond N13-H···N9 2.09 Å,1.13

**C#CC[N@]1C[C@@H]1OC**

conformer,shape,relative energy (kcal/mol)
1,C2-C3-N4-C5 162°; C5-C6-O7-C8 -164°,0.00
2,C2-C3-N4-C5 -78°; C5-C6-O7-C8 -159°,0.57
3,C2-C3-N4-C5 -83°; C5-C6-O7-C8 89°,1.38
4,C2-C3-N4-C5 157°; C5-C6-O7-C8 90°,1.79

17
C#CC[N@]1C[C@@H]1OC conformer 1, 0.00 kcal/mol
C -0.4990 -0.2853 2.9531
C -0.3821 0.4043 1.9719
C -0.2555 1.2400 0.7769
N 0.9488 0.9018 0.0243
C 0.9352 1.3780 -1.3698
C 0.7862 -0.0532 -1.0740
O -0.4479 -0.6058 -1.3503
C -0.6254 -1.8627 -0.7088
H -0.5939 -0.8894 3.8207
H -1.1633 1.1396 0.1736
H -0.1689 2.2831 1.0808
H 0.0301 1.8663 -1.7127
H 1.8646 1.7865 -1.7374
H 1.6167 -0.7428 -1.1813
H 0.1519 -2.5637 -1.0214
H -0.6031 -1.7586 0.3763
H -1.5944 -2.2382 -1.0219

17
C#CC[N@]1C[C@@H]1OC conformer 2, 0.57 kcal/mol
C 2.3465 2.6076 0.8707
C 1.4996 1.9096 0.3743
C 0.4808 1.0503 -0.2271
N -0.3489 0.4386 0.8086
C 0.2853 -0.6977 1.4985
C -0.8075 -0.9277 0.5454
O -0.4730 -1.5676 -0.6329
C -1.4301 -1.3240 -1.6512
H 3.0888 3.2280 1.3071
H -0.1657 1.6545 -0.8646
H 0.9709 0.3022 -0.8582
H 1.2686 -0.9911 1.1502
H 0.1231 -0.7496 2.5645
H -1.8217 -1.1211 0.8791
H -2.4238 -1.6468 -1.3332
H -1.4692 -0.2646 -1.9132
H -1.1237 -1.9006 -2.5181

17
C#CC[N@]1C[C@@H]1OC conformer 3, 1.38 kcal/mol
C -2.5508 -1.7139 2.2406
C -1.6521 -1.5662 1.4522
C -0.5729 -1.3725 0.4848
N 0.3733 -0.3778 0.9848
C 0.0048 1.0261 0.7520
C 1.1054 0.3723 0.0007
O 0.8935 0.0594 -1.3334
C 1.2616 1.1351 -2.1756
H -3.3358 -1.8500 2.9417
H -0.0330 -2.3090 0.3468
H -0.9987 -1.0931 -0.4822
H -0.8992 1.2025 0.1797
H 0.1922 1.7020 1.5731
H 2.1464 0.5649 0.2440
H 0.6554 2.0191 -1.9646
H 2.3168 1.3893 -2.0469
H 1.0932 0.8118 -3.1978

17
C#CC[N@]1C[C@@H]1OC conformer 4, 1.79 kcal/mol
C -1.2498 -0.1140 3.2098
C -0.3445 -0.2343 2.4245
C 0.7603 -0.3693 1.4762
N 0.3750 -1.2094 0.3446
C 1.1481 -1.0057 -0.8899
C -0.2611 -0.5531 -0.7639
O -0.4948 0.8073 -0.6495
C -0.6631 1.4078 -1.9187
H -2.0501 -0.0047 3.8980
H 1.0823 0.6274 1.1630
H 1.6002 -0.8591 1.9678
H 1.8835 -0.2085 -0.8820
H 1.4186 -1.9036 -1.4259
H -1.0749 -1.1031 -1.2270
H 0.2381 1.2951 -2.5265
H -1.5084 0.9656 -2.4522
H -0.8594 2.4615 -1.7484

**O=[N+]([O-])[C@H](O)[C@H](O)Cc1ccncc1**

conformer,shape,relative energy (kcal/mol)
1,O1-N2-C4-O5 -128°; N2-C4-O5-H16 -85°; N2-C4-C6-O7 74°; C4-C6-O7-H18 -63°; C4-C6-C8-C9 -66°; hydrogen bond O5-H···O7 2.14 Å; hydrogen bond O7-H···O3 2.15 Å,0.00
2,O1-N2-C4-O5 55°; N2-C4-O5-H16 -85°; N2-C4-C6-O7 74°; C4-C6-O7-H18 -62°; C4-C6-C8-C9 -69°; hydrogen bond O5-H···O7 2.14 Å; hydrogen bond O7-H···O1 2.14 Å,0.00
3,O1-N2-C4-O5 -29°; N2-C4-O5-H16 43°; N2-C4-C6-O7 -68°; C4-C6-O7-H18 59°; C4-C6-C8-C9 55°; hydrogen bond O7-H···O3 2.02 Å,0.82
4,O1-N2-C4-O5 -130°; N2-C4-O5-H16 -87°; N2-C4-C6-O7 77°; C4-C6-O7-H18 -63°; C4-C6-C8-C9 -171°; hydrogen bond O5-H···O7 2.12 Å; hydrogen bond O7-H···O3 2.18 Å,1.01
5,O1-N2-C4-O5 -174°; N2-C4-O5-H16 6°; N2-C4-C6-O7 55°; C4-C6-O7-H18 58°; C4-C6-C8-C9 -59°; hydrogen bond O5-H···O3 1.92 Å,1.38

**O=[N+]([O-])[C@H](O)[C@@H](O)Cc1ccncc1**

conformer,shape,relative energy (kcal/mol)
1,O1-N2-C4-O5 -139°; N2-C4-O5-H16 -81°; N2-C4-C6-O7 75°; C4-C6-O7-H18 -62°; C4-C6-C8-C9 65°; hydrogen bond O5-H···O7 2.18 Å; hydrogen bond O7-H···O3 2.23 Å,0.00
2,O1-N2-C4-O5 16°; N2-C4-O5-H16 -68°; N2-C4-C6-O7 70°; C4-C6-O7-H18 176°; C4-C6-C8-C9 -177°,0.70
3,O1-N2-C4-O5 26°; N2-C4-O5-H16 -31°; N2-C4-C6-O7 168°; C4-C6-O7-H18 -44°; C4-C6-C8-C9 -57°; hydrogen bond O5-H···O1 2.03 Å; hydrogen bond O7-H···O5 2.17 Å,1.50
4,O1-N2-C4-O5 -130°; N2-C4-O5-H16 -91°; N2-C4-C6-O7 80°; C4-C6-O7-H18 -63°; C4-C6-C8-C9 -57°; hydrogen bond O5-H···O7 2.11 Å; hydrogen bond O7-H···O3 2.20 Å,1.77
5,O1-N2-C4-O5 -13°; N2-C4-O5-H16 29°; N2-C4-C6-O7 -75°; C4-C6-O7-H18 58°; C4-C6-C8-C9 167°; hydrogen bond O5-H···O1 2.06 Å; hydrogen bond O7-H···O3 2.12 Å,1.88